# Geometry, computed (isolated molecules, Å, at the energy minimum)

## C=C(CO/C=C\c1ccco1)c1cccs1, C13H12O2S

28
C13H12O2S
C 1.5394 0.8609 -0.3802
H -3.4915 -1.1104 1.0296
S -1.3789 -0.0065 3.7201
C -2.6822 -0.8185 1.6801
C -0.0423 -0.4245 -2.8247
C 0.9816 -0.2792 2.2670
H -3.7864 -0.2997 3.5107
H 2.0771 1.3895 0.3961
C 1.6915 0.3486 3.2150
C 0.3953 0.8439 -2.5677
O 0.0259 1.6741 -3.5903
C -0.6495 0.9185 -4.4942
H 1.3640 2.5188 -1.6136
H 1.4831 -2.0026 1.0937
H 2.7694 0.3978 3.1544
H 0.1197 -1.2801 -2.1964
O 1.2953 -0.4556 -0.1618
H -1.1989 -1.1793 -4.6038
C -0.4754 -0.4015 2.3025
C -1.3144 -0.8231 1.2995
H -1.0065 1.4362 -5.3648
H 1.2195 0.8173 4.0677
H 2.7782 -0.7992 1.2380
H -0.9600 -1.0938 0.3177
C 1.7015 -0.9367 1.1195
C 1.1302 1.4715 -1.4990
C -2.8635 -0.3965 2.9651
C -0.7225 -0.3700 -4.0800

Rotational constants (GHz): 0.874, 0.254, 0.216

## COC(=O)CC[C@H](C)S, C6H12O2S

21
C6H12O2S
C -0.6529 -1.0266 0.2370
C 0.3047 -1.1726 -0.9155
C 0.4914 2.3275 1.8351
C -0.1685 -0.0328 1.2772
H -0.0296 2.2712 2.7922
H -0.7901 -0.1183 2.1715
C -0.1766 1.4217 0.8144
H 1.5249 2.0160 1.9924
O -0.2093 -1.9576 -1.8748
H 0.3565 1.4932 -0.1349
H -0.7808 -2.0180 0.6742
H 0.0937 -2.7907 -3.6834
H 1.5704 -2.6521 -2.6889
H 0.4831 3.3635 1.5051
H -2.3400 1.9330 1.6469
O 1.3986 -0.6695 -0.9889
H 0.8533 -0.2870 1.5658
H -1.6257 -0.7375 -0.1615
S -1.8520 2.0092 0.4017
H 0.8973 -1.2110 -3.4654
C 0.6518 -2.1617 -3.0002

Rotational constants (GHz): 2.555, 0.659, 0.606

## Cc1cc(Cl)ccc1Sc1ccc(C(C)(C)C)nc1, C16H18ClNS

37
C16H18ClNS
H 3.8553 1.0016 -2.3730
C 0.7747 -0.8215 1.0498
H 3.8732 2.7436 -2.6740
Cl -5.5725 -3.5150 1.3385
C 1.9932 2.0167 -1.8978
C 3.5206 1.9679 -1.9930
H 1.7643 2.5610 -3.9620
C -2.3070 -1.3271 2.0845
C -1.6212 -3.6416 1.8058
H -1.2952 0.2127 3.1777
H -0.4125 -1.7792 -0.4668
H 0.2533 -0.1624 -2.2129
C 1.3984 1.7901 -3.2839
C 1.5334 0.9687 -0.8964
H 1.9209 4.1712 -2.0632
H -0.8286 -4.3760 1.7800
H 0.4752 3.4651 -1.3301
S 0.3950 -1.9182 2.3817
C -2.9368 -4.0328 1.5940
H 1.9720 3.5763 -0.3946
C 1.5626 3.3946 -1.3862
C 0.6463 -0.0612 -1.2132
C 0.2703 -0.9723 -0.2357
H -1.5604 0.5950 1.4869
H -2.9185 0.6520 2.6144
H -3.1899 -5.0658 1.4092
C -2.0074 0.1161 2.3594
C -1.2992 -2.3066 2.0483
H 2.0576 0.3944 2.2744
H -4.4176 -0.9970 1.8704
C 1.6512 0.2382 1.2817
H 3.9688 2.1277 -1.0148
N 2.0297 1.1002 0.3426
H 1.6876 0.8220 -3.6942
C -3.6210 -1.7276 1.8505
H 0.3096 1.8505 -3.2702
C -3.9253 -3.0614 1.6124

Rotational constants (GHz): 0.678, 0.135, 0.125